## Bond strengths, computed (gas phase, 298.15 K, ±0.5 kcal/mol)

### C=CC=C(C=O)CO

bond: radicals formed, bond dissociation enthalpy (kcal/mol)
C-H: C=CC=C([CH]O)C=O + hydrogen atom ([H]), 73.4
C-O: [CH2]C(C=O)=CC=C + hydroxyl radical ([OH]), 77.8
C-H: C=CC=C([C]=O)CO + hydrogen atom ([H]), 91.7
C-H: C=[C]C=C(C=O)CO + hydrogen atom ([H]), 96.8
C-C: C=CC=[C]CO + formyl radical ([CH]=O), 98.4
C-C: C=CC=[C]C=O + [CH2]O, 101.3
C-H: C=C[C]=C(C=O)CO + hydrogen atom ([H]), 102.0
O-H: C=CC=C(C=O)C[O] + hydrogen atom ([H]), 106.8
C-H: [CH]=CC=C(C=O)CO + hydrogen atom ([H]), 112.8
C-C: vinyl radical ([CH]=C) + [CH]=C(C=O)CO, 117.3

### COCCC(N=O)[Si](C)(C)C

C-N: COCC[CH][Si](C)(C)C + [N]=O, 39.6
C-C: [CH2]COC + C[Si](C)(C)[CH]N=O, 58.8
C-Si: COCC[CH]N=O + C[Si](C)C, 61.0
C-H: COCC[C](N=O)[Si](C)(C)C + hydrogen atom ([H]), 69.0
C-C: [CH2]OC + [CH2]C(N=O)[Si](C)(C)C, 83.5
C-O: methyl radical ([CH3]) + C[Si](C)(C)C(CC[O])N=O, 83.6
C-O: methoxy radical (C[O]) + [CH2]CC(N=O)[Si](C)(C)C, 86.8
C-Si: COCCC(N=O)[Si](C)C + methyl radical ([CH3]), 92.0
C-H: CO[CH]CC(N=O)[Si](C)(C)C + hydrogen atom ([H]), 95.0
C-H: COC[CH]C(N=O)[Si](C)(C)C + hydrogen atom ([H]), 96.4
C-H: [CH2]OCCC(N=O)[Si](C)(C)C + hydrogen atom ([H]), 96.8
C-H: [CH2][Si](C)(C)C(CCOC)N=O + hydrogen atom ([H]), 101.4

### COC1C=C1c1ccc(C)cc1

C-O: methyl radical ([CH3]) + Cc1ccc(C2=CC2[O])cc1, 72.7
C-H: [CH2]c1ccc(C2=CC2OC)cc1 + hydrogen atom ([H]), 88.2
C-O: methoxy radical (C[O]) + Cc1ccc(C2=C[CH]2)cc1, 88.8
C-H: [CH2]OC1C=C1c1ccc(C)cc1 + hydrogen atom ([H]), 95.7
C-H: CO[C]1C=C1c1ccc(C)cc1 + hydrogen atom ([H]), 99.7
C-C: COC1C=C1c1cc[c]cc1 + methyl radical ([CH3]), 103.5
C-H: COC1[C]=C1c1ccc(C)cc1 + hydrogen atom ([H]), 107.1
C-H: COC1C=C1c1c[c]c(C)cc1 + hydrogen atom ([H]), 112.5
C-H: COC1C=C1c1[c]cc(C)cc1 + hydrogen atom ([H]), 113.4
C-C: COC1[C]=C1 + Cc1cc[c]cc1, 115.9

### FC(F)(F)ON=Cc1ccnc(CCn2cncn2)c1

N-O: [O]C(F)(F)F + [N]=Cc1ccnc(CCn2cncn2)c1, 63.6
C-C: [CH2]c1cc(C=NOC(F)(F)F)ccn1 + [CH2]n1cncn1, 76.7
C-O: F[C](F)F + [O]N=Cc1ccnc(CCn2cncn2)c1, 78.4
C-H: FC(F)(F)ON=Cc1ccnc([CH]Cn2cncn2)c1 + hydrogen atom ([H]), 91.2
C-H: FC(F)(F)ON=Cc1ccnc(C[CH]n2cncn2)c1 + hydrogen atom ([H]), 95.6
C-N: [CH2]Cc1cc(C=NOC(F)(F)F)ccn1 + C1=NC=N[N]1, 99.7
C-C: FC(F)(F)ON=Cc1c[c]ncc1 + [CH2]Cn1cncn1, 103.7
C-H: FC(F)(F)ON=[C]c1ccnc(CCn2cncn2)c1 + hydrogen atom ([H]), 107.1
C-H: FC(F)(F)ON=Cc1c[c]nc(CCn2cncn2)c1 + hydrogen atom ([H]), 108.0
C-C: [CH]=NOC(F)(F)F + [c]1ccnc(CCn2cncn2)c1, 112.4
C-H: FC(F)(F)ON=Cc1[c]c(CCn2cncn2)ncc1 + hydrogen atom ([H]), 114.3
C-H: FC(F)(F)ON=Cc1[c]cnc(CCn2cncn2)c1 + hydrogen atom ([H]), 114.6
C-H: FC(F)(F)ON=Cc1ccnc(CCn2cn[c]n2)c1 + hydrogen atom ([H]), 118.4
C-H: FC(F)(F)ON=Cc1ccnc(CCn2[c]ncn2)c1 + hydrogen atom ([H]), 118.9
C-F: fluorine atom ([F]) + F[C](F)ON=Cc1ccnc(CCn2cncn2)c1, 128.5

### COC(=O)c1cocc1C=O

C-O: methyl radical ([CH3]) + [O]C(=O)c1cocc1C=O, 89.6
C-H: COC(=O)c1cocc1[C]=O + hydrogen atom ([H]), 92.3
C-H: [CH2]OC(=O)c1cocc1C=O + hydrogen atom ([H]), 99.5
C-O: methoxy radical (C[O]) + O=[C]c1cocc1C=O, 101.0
C-C: COC(=O)c1[c]coc1 + formyl radical ([CH]=O), 105.4
C-C: CO[C]=O + O=Cc1[c]coc1, 114.7
C-H: COC(=O)c1[c]occ1C=O + hydrogen atom ([H]), 121.1
C-H: COC(=O)c1co[c]c1C=O + hydrogen atom ([H]), 121.6

### CC(=O)NCN(C)C(=O)CC=O

C-C: [CH2]C(=O)N(C)CNC(C)=O + formyl radical ([CH]=O), 78.8
C-C: CC(=O)NCN(C)[C]=O + [CH2]C=O, 78.9
C-N: [CH2]NC(C)=O + C[N]C(=O)CC=O, 88.6
C-C: methyl radical ([CH3]) + CN(CN[C]=O)C(=O)CC=O, 89.0
C-H: CC(=O)NCN(C)C(=O)C[C]=O + hydrogen atom ([H]), 89.5
C-H: CC(=O)NCN(C)C(=O)[CH]C=O + hydrogen atom ([H]), 91.3
C-N: CC(=O)NC[N]C(=O)CC=O + methyl radical ([CH3]), 91.8
C-N: CC([NH])=O + [CH2]N(C)C(=O)CC=O, 92.3
C-H: CC(=O)N[CH]N(C)C(=O)CC=O + hydrogen atom ([H]), 93.1
C-H: [CH2]N(CNC(C)=O)C(=O)CC=O + hydrogen atom ([H]), 93.9
C-N: C[N]CNC(C)=O + O=[C]CC=O, 94.6
C-H: [CH2]C(=O)NCN(C)C(=O)CC=O + hydrogen atom ([H]), 98.4
C-N: acetyl radical (C[C]=O) + CN(C[NH])C(=O)CC=O, 98.8
N-H: CC(=O)[N]CN(C)C(=O)CC=O + hydrogen atom ([H]), 110.2